Computed enthalpies of homolysis (gas phase, 298.15 K, ±1.9 kJ/mol)

CS(=O)(=O)CCCl

bond: radicals formed, enthalpy of homolysis (kJ/mol)
C-S: [CH3] (methyl radical) + O=[S](=O)CCCl, 302
C-S: C[S](=O)=O + [CH2]CCl, 294
C-C: [CH2]S(C)(=O)=O + [CH2]Cl, 377
C-Cl: [CH2]CS(C)(=O)=O + [Cl] (chlorine atom), 345
C-H: [CH2]S(=O)(=O)CCCl + [H] (hydrogen atom), 437
C-H: CS(=O)(=O)[CH]CCl + [H] (hydrogen atom), 419
C-H: CS(=O)(=O)C[CH]Cl + [H] (hydrogen atom), 402

OCOC1CCCC1

C-O: [OH] (hydroxyl radical) + [CH2]OC1CCCC1, 410
C-O: [CH2]O + [O]C1CCCC1, 370
C-O: [O]CO + [CH]1CCCC1, 348
O-H: [O]COC1CCCC1 + [H] (hydrogen atom), 440
C-H: O[CH]OC1CCCC1 + [H] (hydrogen atom), 402
C-H: OCO[C]1CCCC1 + [H] (hydrogen atom), 401
C-H: OCOC1[CH]CCC1 + [H] (hydrogen atom), 410
C-H: OCOC1C[CH]CC1 + [H] (hydrogen atom), 404

CC(=O)OC(Cl)CO

C-C: [CH3] (methyl radical) + O=[C]OC(Cl)CO, 398
C-O: C[C]=O (acetyl radical) + [O]C(Cl)CO, 403
C-O: CC([O])=O + OC[CH]Cl, 369
C-Cl: CC(=O)O[CH]CO + [Cl] (chlorine atom), 353
C-C: CC(=O)O[CH]Cl + [CH2]O, 370
C-O: [CH2]C(Cl)OC(C)=O + [OH] (hydroxyl radical), 398
C-H: [CH2]C(=O)OC(Cl)CO + [H] (hydrogen atom), 412
C-H: CC(=O)O[C](Cl)CO + [H] (hydrogen atom), 415
C-H: CC(=O)OC(Cl)[CH]O + [H] (hydrogen atom), 393
O-H: CC(=O)OC(Cl)C[O] + [H] (hydrogen atom), 446

CC(C)(C)COCBr

C-C: [CH3] (methyl radical) + C[C](C)COCBr, 370
C-C: C[C](C)C (tert-butyl radical) + [CH2]OCBr, 364
C-O: [CH2]C(C)(C)C + [O]CBr, 368
C-O: CC(C)(C)C[O] + [CH2]Br, 364
C-Br: [CH2]OCC(C)(C)C + [Br] (bromine atom), 291
C-H: [CH2]C(C)(C)COCBr + [H] (hydrogen atom), 429
C-H: CC(C)(C)[CH]OCBr + [H] (hydrogen atom), 408
C-H: CC(C)(C)CO[CH]Br + [H] (hydrogen atom), 405

[N-]=[N+]=NC=CC(=O)O

C-N: [N]=[N+]=[N-] + [CH]=CC(=O)O, 370
C-C: [CH]=CN=[N+]=[N-] + O=[C]O, 449
C-O: [N-]=[N+]=NC=C[C]=O + [OH] (hydroxyl radical), 455
C-H: [N-]=[N+]=N[C]=CC(=O)O + [H] (hydrogen atom), 462
C-H: [N-]=[N+]=NC=[C]C(=O)O + [H] (hydrogen atom), 484
O-H: [N-]=[N+]=NC=CC([O])=O + [H] (hydrogen atom), 461

COC(C)(O)CCO

C-O: [CH3] (methyl radical) + CC([O])(O)CCO, 353
C-O: C[O] (methoxy radical) + C[C](O)CCO, 373
C-C: CO[C](O)CCO + [CH3] (methyl radical), 367
C-O: CO[C](C)CCO + [OH] (hydroxyl radical), 423
C-C: CO[C](C)O + [CH2]CO, 378
C-C: [CH2]C(C)(O)OC + [CH2]O, 378
C-O: [CH2]CC(C)(O)OC + [OH] (hydroxyl radical), 401
C-H: [CH2]OC(C)(O)CCO + [H] (hydrogen atom), 413
C-H: [CH2]C(O)(CCO)OC + [H] (hydrogen atom), 433
O-H: COC(C)([O])CCO + [H] (hydrogen atom), 450
C-H: COC(C)(O)[CH]CO + [H] (hydrogen atom), 428
C-H: COC(C)(O)C[CH]O + [H] (hydrogen atom), 397
O-H: COC(C)(O)CC[O] + [H] (hydrogen atom), 441

CSC(C)(N)C#N

C-S: [CH3] (methyl radical) + CC(N)([S])C#N, 316
C-S: C[S] + C[C](N)C#N, 234
C-C: CS[C](N)C#N + [CH3] (methyl radical), 304
C-N: CS[C](C)C#N + [NH2] (amino radical), 296
C-C: CS[C](C)N + [C]#N, 449
C-H: [CH2]SC(C)(N)C#N + [H] (hydrogen atom), 396
C-H: [CH2]C(N)(C#N)SC + [H] (hydrogen atom), 429
N-H: CSC(C)([NH])C#N + [H] (hydrogen atom), 424

C#Cc1nc(C=C)cs1

C-C: [C]#C + C=Cc1cs[c]n1, 571
C-C: C#Cc1n[c]cs1 + [CH]=C (vinyl radical), 501
C-H: [C]#Cc1nc(C=C)cs1 + [H] (hydrogen atom), 549
C-H: C#Cc1nc([C]=C)cs1 + [H] (hydrogen atom), 463
C-H: [CH]=Cc1csc(C#C)n1 + [H] (hydrogen atom), 471
C-H: C#Cc1nc(C=C)[c]s1 + [H] (hydrogen atom), 495